Bonds broken and formed (computed, gas phase, 298.15 K, bond dissociation enthalpies in kcal/mol, ±0.4 kcal/mol):

CC(C)C#N + chlorine (ClCl) → chloromethane (CCl) + CC(Cl)C#N; broken C-C in CC(C)C#N 81.8, Cl-Cl in chlorine (ClCl) 57.8; formed C-Cl in chloromethane (CCl) 83.6, C-Cl in CC(Cl)C#N 71.3; ΔH 139.6 - 154.9 = -15.3 kcal/mol